# Conformers (computed, isolated molecules, atoms numbered as in the SMILES, hydrogens last, ±0.4 kJ/mol)

## FC(F)[C@@H]1C[C@H]1/C=C\OC(F)(F)F

conformer: shape | ΔE (kJ/mol)
- 1: F1-C2-C4-C5 34°; C5-C6-C7-C8 122°; C7-C8-O9-C10 -163°; C8-O9-C10-F11 62° | 0.00
- 2: F1-C2-C4-C5 153°; C5-C6-C7-C8 35°; C7-C8-O9-C10 -171°; C8-O9-C10-F11 -60° | 0.53
- 3: F1-C2-C4-C5 152°; C5-C6-C7-C8 -43°; C7-C8-O9-C10 175°; C8-O9-C10-F11 60° | 1.15
- 4: F1-C2-C4-C5 154°; C5-C6-C7-C8 138°; C7-C8-O9-C10 -167°; C8-O9-C10-F11 62° | 3.64
- 5: F1-C2-C4-C5 33°; C5-C6-C7-C8 -167°; C7-C8-O9-C10 -18°; C8-O9-C10-F11 79° | 15.27

## [N-]=[N+]=CC/C=C\CF

- 1: N2-C3-C4-C5 -44°; C3-C4-C5-C6 94°; C5-C6-C7-F8 122° | 0.00
- 2: N2-C3-C4-C5 115°; C3-C4-C5-C6 114°; C5-C6-C7-F8 122° | 2.29
- 3: N2-C3-C4-C5 110°; C3-C4-C5-C6 100°; C5-C6-C7-F8 -61° | 2.82
- 4: N2-C3-C4-C5 -46°; C3-C4-C5-C6 94°; C5-C6-C7-F8 -10° | 3.83
- 5: N2-C3-C4-C5 46°; C3-C4-C5-C6 -98°; C5-C6-C7-F8 18° | 3.98

## C=CC/C=C/N(C)CCOC

- 1: C1-C2-C3-C4 119°; C2-C3-C4-C5 118°; C4-C5-N6-C7 9°; C5-N6-C8-C9 -78°; N6-C8-C9-O10 68° | 0.00
- 2: C1-C2-C3-C4 118°; C2-C3-C4-C5 114°; C4-C5-N6-C7 -7°; C5-N6-C8-C9 74°; N6-C8-C9-O10 -179° | 0.25
- 3: C1-C2-C3-C4 118°; C2-C3-C4-C5 121°; C4-C5-N6-C7 8°; C5-N6-C8-C9 -73°; N6-C8-C9-O10 179° | 0.31
- 4: C1-C2-C3-C4 8°; C2-C3-C4-C5 -118°; C4-C5-N6-C7 -7°; C5-N6-C8-C9 73°; N6-C8-C9-O10 -179° | 0.61
- 5: C1-C2-C3-C4 122°; C2-C3-C4-C5 -119°; C4-C5-N6-C7 -7°; C5-N6-C8-C9 73°; N6-C8-C9-O10 -179° | 2.87

## C[C@@]1(OC(F)(F)F)CCC[C@@H]2[C@@H](C(=O)Nc3cnn[nH]3)C[C@H]2NC1

- 1: C1-C2-O3-C4 76°; C2-O3-C4-F5 -46°; C11-C12-C13-O14 65°; C12-C13-N15-C16 178°; C13-N15-C16-C17 -179°; hydrogen bond N20-H···O14 2.09 Å | 0.00
- 2: C1-C2-O3-C4 76°; C2-O3-C4-F5 -166°; C11-C12-C13-O14 76°; C12-C13-N15-C16 176°; C13-N15-C16-C17 -178°; hydrogen bond N20-H···O14 2.09 Å | 0.21
- 3: C1-C2-O3-C4 33°; C2-O3-C4-F5 47°; C11-C12-C13-O14 62°; C12-C13-N15-C16 178°; C13-N15-C16-C17 -180°; hydrogen bond N20-H···O14 2.08 Å | 5.85
- 4: C1-C2-O3-C4 164°; C2-O3-C4-F5 157°; C11-C12-C13-O14 46°; C12-C13-N15-C16 -179°; C13-N15-C16-C17 179°; hydrogen bond N20-H···O14 2.08 Å | 6.04
- 5: C1-C2-O3-C4 -165°; C2-O3-C4-F5 79°; C11-C12-C13-O14 63°; C12-C13-N15-C16 178°; C13-N15-C16-C17 -180°; hydrogen bond N20-H···O14 2.09 Å | 7.14

## C[C@@]1(OC(F)(F)F)CCC[C@H]2[C@@H](C[C@H]2C(=O)Nc2cnn[nH]2)NC1

- 1: C1-C2-O3-C4 40°; C2-O3-C4-F5 -74°; C13-C14-C15-O16 27°; C14-C15-N17-C18 -177°; C15-N17-C18-C19 179°; hydrogen bond N22-H···O16 2.09 Å | 0.00
- 2: C1-C2-O3-C4 -59°; C2-O3-C4-F5 -63°; C13-C14-C15-O16 25°; C14-C15-N17-C18 -176°; C15-N17-C18-C19 178°; hydrogen bond N22-H···O16 2.09 Å | 1.85
- 3: C1-C2-O3-C4 -65°; C2-O3-C4-F5 51°; C13-C14-C15-O16 24°; C14-C15-N17-C18 -175°; C15-N17-C18-C19 178°; hydrogen bond N22-H···O16 2.08 Å | 2.11
- 4: C1-C2-O3-C4 76°; C2-O3-C4-F5 -166°; C13-C14-C15-O16 26°; C14-C15-N17-C18 -176°; C15-N17-C18-C19 178°; hydrogen bond N22-H···O16 2.09 Å | 6.51
- 5: C1-C2-O3-C4 76°; C2-O3-C4-F5 -166°; C13-C14-C15-O16 27°; C14-C15-N17-C18 -178°; C15-N17-C18-C19 180°; hydrogen bond N22-H···O16 2.08 Å | 6.60

## C[C@@]1(OC(F)(F)F)CCC[C@H]2[C@H](C[C@@H]2C(=O)Nc2cnn[nH]2)NC1

- 1: C1-C2-O3-C4 -50°; C2-O3-C4-F5 -165°; C13-C14-C15-O16 -39°; C14-C15-N17-C18 178°; C15-N17-C18-C19 -179°; hydrogen bond N22-H···O16 2.08 Å | 0.00
- 2: C1-C2-O3-C4 -172°; C2-O3-C4-F5 64°; C13-C14-C15-O16 -51°; C14-C15-N17-C18 179°; C15-N17-C18-C19 -180°; hydrogen bond N22-H···O16 2.08 Å | 3.81
- 3: C1-C2-O3-C4 -82°; C2-O3-C4-F5 166°; C13-C14-C15-O16 -26°; C14-C15-N17-C18 176°; C15-N17-C18-C19 -177°; hydrogen bond N22-H···O16 2.08 Å | 6.21
- 4: C1-C2-O3-C4 76°; C2-O3-C4-F5 -43°; C13-C14-C15-O16 -44°; C14-C15-N17-C18 178°; C15-N17-C18-C19 -180°; hydrogen bond N22-H···O16 2.08 Å | 7.23
- 5: C1-C2-O3-C4 36°; C2-O3-C4-F5 -74°; C13-C14-C15-O16 -113°; C14-C15-N17-C18 -177°; C15-N17-C18-C19 177°; hydrogen bond N22-H···O16 2.09 Å | 9.05